Conformers, computed (isolated molecules, atoms numbered as in the SMILES, hydrogens last, from a machine-learned potential, ±0.1 kcal/mol):

Cc1ccc(CNC(=O)[C@H](N)CN)cc1:

conformer,shape,energy above the lowest (kcal/mol)
1,C4-C5-C6-N7 38°; C5-C6-N7-C8 -106°; C6-N7-C8-O9 -6°; N7-C8-C10-N11 -23°; C8-C10-N11-H25 160°; hydrogen bond N7-H···N11 2.13 Å,0.00
2,C4-C5-C6-N7 -107°; C5-C6-N7-C8 -91°; C6-N7-C8-O9 -6°; N7-C8-C10-N11 13°; C8-C10-N11-H25 84°,0.81
3,C4-C5-C6-N7 -106°; C5-C6-N7-C8 -93°; C6-N7-C8-O9 -4°; N7-C8-C10-N11 -22°; C8-C10-N11-H25 163°; hydrogen bond N13-H···O9 2.18 Å,2.76
4,C4-C5-C6-N7 -79°; C5-C6-N7-C8 88°; C6-N7-C8-O9 6°; N7-C8-C10-N11 -16°; C8-C10-N11-H25 -81°; hydrogen bond N13-H···O9 2.18 Å,2.92
5,C4-C5-C6-N7 82°; C5-C6-N7-C8 -175°; C6-N7-C8-O9 -2°; N7-C8-C10-N11 18°; C8-C10-N11-H25 -164°,3.48

Cc1ccc(CNC(=O)[C@H](N)F)cc1:

conformer,shape,energy above the lowest (kcal/mol)
1,C4-C5-C6-N7 99°; C5-C6-N7-C8 90°; C6-N7-C8-O9 4°; N7-C8-C10-N11 145°; C8-C10-N11-H24 15°,0.00
2,C4-C5-C6-N7 -71°; C5-C6-N7-C8 94°; C6-N7-C8-O9 2°; N7-C8-C10-N11 105°; C8-C10-N11-H24 -58°,0.02
3,C4-C5-C6-N7 -105°; C5-C6-N7-C8 -92°; C6-N7-C8-O9 -3°; N7-C8-C10-N11 -32°; C8-C10-N11-H24 -67°,0.66
4,C4-C5-C6-N7 -75°; C5-C6-N7-C8 90°; C6-N7-C8-O9 7°; N7-C8-C10-N11 -23°; C8-C10-N11-H24 -67°,0.84
5,C4-C5-C6-N7 82°; C5-C6-N7-C8 -164°; C6-N7-C8-O9 3°; N7-C8-C10-N11 -25°; C8-C10-N11-H24 -66°,1.53

Cc1ccc(CNC(=O)[C@H](N)[S@@](C)=O)cc1:

conformer,shape,energy above the lowest (kcal/mol)
1,C4-C5-C6-N7 38°; C5-C6-N7-C8 78°; C6-N7-C8-O9 11°; N7-C8-C10-N11 178°; C8-C10-N11-H26 118°; hydrogen bond N7-H···O14 2.01 Å; hydrogen bond N11-H···O9 2.10 Å,0.00
2,C4-C5-C6-N7 75°; C5-C6-N7-C8 -93°; C6-N7-C8-O9 1°; N7-C8-C10-N11 170°; C8-C10-N11-H26 123°; hydrogen bond N7-H···O14 1.99 Å; hydrogen bond N11-H···O9 2.09 Å,0.13
3,C4-C5-C6-N7 -89°; C5-C6-N7-C8 -163°; C6-N7-C8-O9 5°; N7-C8-C10-N11 176°; C8-C10-N11-H26 1°; hydrogen bond N7-H···O14 2.01 Å; hydrogen bond N11-H···O9 2.09 Å,0.73
4,C4-C5-C6-N7 94°; C5-C6-N7-C8 -78°; C6-N7-C8-O9 -7°; N7-C8-C10-N11 -8°; C8-C10-N11-H26 172°,1.03
5,C4-C5-C6-N7 84°; C5-C6-N7-C8 -169°; C6-N7-C8-O9 4°; N7-C8-C10-N11 -16°; C8-C10-N11-H26 180°,1.89

N#C[C@H](N)C(=O)NCBr:

conformer,shape,energy above the lowest (kcal/mol)
1,C2-C3-N4-H11 -46°; C2-C3-C5-O6 -30°; C3-C5-N7-C8 -175°; C5-N7-C8-Br9 89°,0.00
2,C2-C3-N4-H11 160°; C2-C3-C5-O6 -85°; C3-C5-N7-C8 175°; C5-N7-C8-Br9 -90°,0.53
3,C2-C3-N4-H11 -174°; C2-C3-C5-O6 162°; C3-C5-N7-C8 -171°; C5-N7-C8-Br9 90°,0.69
4,C2-C3-N4-H11 59°; C2-C3-C5-O6 12°; C3-C5-N7-C8 10°; C5-N7-C8-Br9 77°,4.07

N#C[C@H](N)C(=O)NCC1CCC1:

conformer,shape,energy above the lowest (kcal/mol)
1,C2-C3-N4-H14 75°; C2-C3-C5-O6 -37°; C3-C5-N7-C8 180°; C5-N7-C8-C9 99°; N7-C8-C9-C10 -170°; hydrogen bond N7-H···N4 2.16 Å,0.00
2,C2-C3-N4-H14 75°; C2-C3-C5-O6 -41°; C3-C5-N7-C8 174°; C5-N7-C8-C9 -96°; N7-C8-C9-C10 172°,0.01
3,C2-C3-N4-H14 -45°; C2-C3-C5-O6 -39°; C3-C5-N7-C8 174°; C5-N7-C8-C9 -80°; N7-C8-C9-C10 -67°,0.06
4,C2-C3-N4-H14 73°; C2-C3-C5-O6 -39°; C3-C5-N7-C8 176°; C5-N7-C8-C9 157°; N7-C8-C9-C10 172°,0.58